## Calculated geometry (isolated molecules, Å, at the energy minimum)

20
C6H10O2S2
S 1.732 2.402 0.099
C -0.804 -3.686 1.140
H 0.597 4.236 -0.972
H 0.773 4.433 0.783
O 0.341 -3.496 0.307
H 1.022 2.008 -2.165
H -1.445 -0.677 0.857
C 1.199 1.379 -1.298
S -1.550 1.072 -1.358
C -0.038 0.607 -0.953
H 2.020 0.690 -1.494
C -0.154 -2.381 1.046
H -1.731 -3.854 0.607
H -0.639 -4.296 2.017
H -1.352 -1.700 -0.590
C -0.784 -1.294 0.246
H -0.486 3.361 0.137
C 0.524 3.732 -0.011
O 0.280 -0.476 -0.254
H 0.494 -2.060 1.855
SMILES: CSCC(=S)OC[C@H]1CO1